**Computed proton affinities (isolated molecules, 298.15 K, machine-learned potential, ±2 kJ/mol)**

NC1CCN(O)CC1

ion formed,atom,proton affinity (kJ/mol)
NC1CC[NH+](O)CC1,N,948

NC1CCN([N+](=O)[O-])CC1

ion formed,atom,proton affinity (kJ/mol)
[NH3+]C1CCN([N+](=O)[O-])CC1,N,887
NC1CC[NH+]([N+](=O)[O-])CC1,N,853

NC1CCN(c2ccccc2)CC1

ion formed,atom,proton affinity (kJ/mol)
NC1CC[NH+](c2ccccc2)CC1,N,977
[NH3+]C1CCN(c2ccccc2)CC1,N,945

NC1CCNCC1

ion formed,atom,proton affinity (kJ/mol)
[NH3+]C1CCNCC1,N,950

NCC1CCN(Br)CC1

ion formed,atom,proton affinity (kJ/mol)
NCC1CC[NH+](Br)CC1,N,945
[NH3+]CC1CCN(Br)CC1,N,940

NCC1CCN(C(=O)O)CC1

ion formed,atom,proton affinity (kJ/mol)
[NH3+]CC1CCN(C(=O)O)CC1,N,912
NCC1CCN(C(O)=[OH+])CC1,O,875